Tautomeric equilibria, computed (gas phase, 298.15 K, ±0.4 kcal/mol):

tautomer A: tautomer B, ΔH (A to B) (kcal/mol), ΔG (A to B) (kcal/mol), B at equilibrium (%)
CCc1ccc(S)cn1: C=CC1=CC=C(S)CN1, 30.0, 30.4, <1
CCc1ccc(S)cn1: CC=C1C=CC(S)=CN1, 20.5, 20.5, <1
CCc1ccc(S)cn1: C=CC1=CCC(=S)CN1, 34.3, 35.1, <1
CCc1ccc(S)cn1: CCC1=NCC(=S)C=C1, 23.8, 24.2, <1